## Conformers, computed (isolated molecules, atoms numbered as in the SMILES, hydrogens last, ±0.4 kJ/mol)

### CC[C@H]1CO[C@H]1C(C)=O

conformer: shape | ΔE (kJ/mol)
- 1: C1-C2-C3-C4 75°; O5-C6-C7-C8 -5° | 0.0
- 2: C1-C2-C3-C4 179°; O5-C6-C7-C8 9° | 1.6
- 3: C1-C2-C3-C4 -44°; O5-C6-C7-C8 -19° | 6.6
- 4: C1-C2-C3-C4 -174°; O5-C6-C7-C8 -141° | 13.3

### CC[C@H]1COC[C@H]([Si](C)(C)C)[C@H]1NC(=O)N(C)c1ncno1

- 1: C1-C2-C3-C4 74°; C6-C7-Si8-C9 -84°; C7-C12-N13-C14 -147°; C12-N13-C14-O15 7°; N13-C14-N16-C17 -177°; C2 on C3 axial; Si8 on C7 equatorial; N13 on C12 equatorial; hydrogen bond N13-H···N19 1.89 Å | 0.0
- 2: C1-C2-C3-C4 70°; C6-C7-Si8-C9 160°; C7-C12-N13-C14 -130°; C12-N13-C14-O15 1°; N13-C14-N16-C17 -178°; C2 on C3 axial; Si8 on C7 equatorial; N13 on C12 equatorial; hydrogen bond N13-H···N19 1.88 Å | 0.3
- 3: C1-C2-C3-C4 140°; C6-C7-Si8-C9 -88°; C7-C12-N13-C14 -154°; C12-N13-C14-O15 9°; N13-C14-N16-C17 -177°; C2 on C3 axial; Si8 on C7 equatorial; N13 on C12 equatorial; hydrogen bond N13-H···N19 1.90 Å | 5.3
- 4: C1-C2-C3-C4 -68°; C6-C7-Si8-C9 41°; C7-C12-N13-C14 -128°; C12-N13-C14-O15 0°; N13-C14-N16-C17 -178°; C2 on C3 axial; Si8 on C7 equatorial; N13 on C12 equatorial; hydrogen bond N13-H···N19 1.88 Å | 11.2
- 5: C1-C2-C3-C4 58°; C6-C7-Si8-C9 44°; C7-C12-N13-C14 -131°; C12-N13-C14-O15 5°; N13-C14-N16-C17 -177°; hydrogen bond N13-H···N19 1.89 Å | 23.3

### CC[C@H]1COC[C@@H]([Si](C)(C)C)[C@H]1NC(=O)N(C)c1ncno1

- 1: C1-C2-C3-C4 72°; C6-C7-Si8-C9 54°; C7-C12-N13-C14 -123°; C12-N13-C14-O15 -1°; N13-C14-N16-C17 -179°; C2 on C3 equatorial; Si8 on C7 equatorial; N13 on C12 axial; hydrogen bond N13-H···N19 1.87 Å | 0.0
- 2: C1-C2-C3-C4 -39°; C6-C7-Si8-C9 49°; C7-C12-N13-C14 -131°; C12-N13-C14-O15 4°; N13-C14-N16-C17 -178°; C2 on C3 equatorial; Si8 on C7 equatorial; N13 on C12 axial; hydrogen bond N13-H···N19 1.87 Å | 8.1
- 3: C1-C2-C3-C4 177°; C6-C7-Si8-C9 -178°; C7-C12-N13-C14 -111°; C12-N13-C14-O15 -3°; N13-C14-N16-C17 178°; hydrogen bond N13-H···N19 1.90 Å | 13.3
- 4: C1-C2-C3-C4 62°; C6-C7-Si8-C9 51°; C7-C12-N13-C14 -131°; C12-N13-C14-O15 7°; N13-C14-N16-C17 -177°; hydrogen bond N13-H···N19 1.91 Å | 18.1
- 5: C1-C2-C3-C4 -71°; C6-C7-Si8-C9 55°; C7-C12-N13-C14 -122°; C12-N13-C14-O15 1°; N13-C14-N16-C17 -177°; hydrogen bond N13-H···N19 1.90 Å | 25.8

### CC[C@H]1COC[C@@H]([Si](C)(C)C)[C@@H]1NC(=O)N(C)c1ncno1

- 1: C1-C2-C3-C4 66°; C6-C7-Si8-C9 74°; C7-C12-N13-C14 120°; C12-N13-C14-O15 3°; N13-C14-N16-C17 180°; C2 on C3 equatorial; Si8 on C7 equatorial; N13 on C12 equatorial; hydrogen bond N13-H···N19 1.88 Å | 0.0
- 2: C1-C2-C3-C4 -69°; C6-C7-Si8-C9 -40°; C7-C12-N13-C14 -62°; C12-N13-C14-O15 -2°; N13-C14-N16-C17 -179°; C2 on C3 equatorial; Si8 on C7 equatorial; N13 on C12 equatorial; hydrogen bond N13-H···N19 1.88 Å | 8.8
- 3: C1-C2-C3-C4 74°; C6-C7-Si8-C9 76°; C7-C12-N13-C14 -60°; C12-N13-C14-O15 -1°; N13-C14-N16-C17 -179°; hydrogen bond N13-H···N19 1.88 Å | 23.0
- 4: C1-C2-C3-C4 59°; C6-C7-Si8-C9 63°; C7-C12-N13-C14 -64°; C12-N13-C14-O15 -4°; N13-C14-N16-C17 178°; hydrogen bond N13-H···N19 1.88 Å | 31.2

### CC[C@H]1COC[C@H]1NCC1CCCC1

- 1: C1-C2-C3-C4 177°; C6-C7-N8-C9 -79°; C7-N8-C9-C10 -84°; N8-C9-C10-C11 180° | 0.0
- 2: C1-C2-C3-C4 -178°; C6-C7-N8-C9 -79°; C7-N8-C9-C10 -175°; N8-C9-C10-C11 67° | 1.4
- 3: C1-C2-C3-C4 68°; C6-C7-N8-C9 -80°; C7-N8-C9-C10 174°; N8-C9-C10-C11 56° | 3.5
- 4: C1-C2-C3-C4 179°; C6-C7-N8-C9 -69°; C7-N8-C9-C10 -56°; N8-C9-C10-C11 -59° | 3.6
- 5: C1-C2-C3-C4 74°; C6-C7-N8-C9 -68°; C7-N8-C9-C10 -175°; N8-C9-C10-C11 -179° | 4.7

### CC[C@H]1COCC[C@@H]1O

- 1: C1-C2-C3-C4 64°; C7-C8-O9-H23 55°; C2 on C3 equatorial; O9 on C8 equatorial | 0.0
- 2: C1-C2-C3-C4 -64°; C7-C8-O9-H23 55°; C2 on C3 equatorial; O9 on C8 equatorial | 2.9
- 3: C1-C2-C3-C4 69°; C7-C8-O9-H23 -177°; C2 on C3 axial; O9 on C8 axial | 3.3
- 4: C1-C2-C3-C4 155°; C7-C8-O9-H23 53°; C2 on C3 equatorial; O9 on C8 equatorial | 3.6
- 5: C1-C2-C3-C4 67°; C7-C8-O9-H23 -58°; C2 on C3 axial; O9 on C8 axial | 8.0